**Conformers, calculated (isolated molecules, atoms numbered as in the SMILES, hydrogens last, machine-learned potential, ±0.1 kcal/mol)**

N#CCN(C#N)C(=O)O:

| conformer | shape | ΔE (kcal/mol) |
| --- | --- | --- |
| 1 | C2-C3-N4-C5 -83°; C3-N4-C7-O8 4°; N4-C7-O9-H12 -180° | 0.00 |
| 2 | C2-C3-N4-C5 -94°; C3-N4-C7-O8 -174°; N4-C7-O9-H12 -179° | 1.80 |
| 3 | C2-C3-N4-C5 -78°; C3-N4-C7-O8 4°; N4-C7-O9-H12 2° | 3.60 |

CN(C)[C@H]1CN[C@H](/N=N/[C@H]2N[C@H]3SCC[C@@H]23)C1:

| conformer | shape | ΔE (kcal/mol) |
| --- | --- | --- |
| 1 | C1-N2-C4-C5 -177°; N6-C7-N8-N9 4°; N8-N9-C10-N11 127° | 0.00 |
| 2 | C1-N2-C4-C5 -177°; N6-C7-N8-N9 9°; N8-N9-C10-N11 156° | 0.26 |
| 3 | C1-N2-C4-C5 -176°; N6-C7-N8-N9 127°; N8-N9-C10-N11 175° | 0.63 |
| 4 | C1-N2-C4-C5 -61°; N6-C7-N8-N9 129°; N8-N9-C10-N11 144° | 1.23 |

CN(C)[C@H]1CN[C@H](/N=N/[C@H]2N[C@@H]3SCC[C@@H]23)C1:

| conformer | shape | ΔE (kcal/mol) |
| --- | --- | --- |
| 1 | C1-N2-C4-C5 -175°; N6-C7-N8-N9 123°; N8-N9-C10-N11 140° | 0.00 |
| 2 | C1-N2-C4-C5 173°; N6-C7-N8-N9 130°; N8-N9-C10-N11 141° | 0.56 |
| 3 | C1-N2-C4-C5 173°; N6-C7-N8-N9 127°; N8-N9-C10-N11 137° | 0.58 |
| 4 | C1-N2-C4-C5 64°; N6-C7-N8-N9 131°; N8-N9-C10-N11 -151° | 1.24 |

NNc1nnc(Br)o1:

| conformer | shape | ΔE (kcal/mol) |
| --- | --- | --- |
| 1 | H9-N1-N2-C3 84°; N1-N2-C3-N4 -14° | 0.00 |
| 2 | H9-N1-N2-C3 35°; N1-N2-C3-N4 -147° | 1.97 |
| 3 | H9-N1-N2-C3 -146°; N1-N2-C3-N4 -139° | 2.96 |
| 4 | H9-N1-N2-C3 -92°; N1-N2-C3-N4 -11° | 4.73 |